## Bonds broken and formed, calculated (gas phase, 298.15 K, bond dissociation enthalpies in kJ/mol, from a machine-learned potential, ±1.9 kJ/mol)

O=CCOC=O + hydrogen peroxide, OO -> O=CCOO + formic acid, O=CO
Broken: O-C in O=CCOC=O 416, O-O in hydrogen peroxide, OO 210
Formed: O-O in O=CCOO 190, C-O in formic acid, O=CO 457
ΔH = 626 - 647 = -21 kJ/mol

NC1CCCCC1Br + hydrogen, [H][H] -> ammonia, N + bromocyclohexane, BrC1CCCCC1
Broken: N-C in NC1CCCCC1Br 354, H-H in hydrogen, [H][H] 435
Formed: N-H in ammonia, N 449, C-H in bromocyclohexane, BrC1CCCCC1 403
ΔH = 789 - 852 = -63 kJ/mol